## Conformers (computed, gas phase, atoms numbered as in the SMILES, hydrogens last, ±0.004 eV)

### CC(=O)C[C@@H]1O[C@@H]1c1ccco1

{"conformer": "1", "shape": "C1-C2-C4-C5 -171°; C2-C4-C5-O6 166°; O6-C7-C8-C9 1°", "relative_energy_ev": 0.000}
{"conformer": "2", "shape": "C1-C2-C4-C5 87°; C2-C4-C5-O6 -72°; O6-C7-C8-C9 -1°", "relative_energy_ev": 0.004}
{"conformer": "3", "shape": "C1-C2-C4-C5 85°; C2-C4-C5-O6 -75°; O6-C7-C8-C9 -1°", "relative_energy_ev": 0.005}
{"conformer": "4", "shape": "C1-C2-C4-C5 163°; C2-C4-C5-O6 -86°; O6-C7-C8-C9 3°", "relative_energy_ev": 0.020}

### CC(=O)C[C@@H]1O[C@H]1c1ccco1

{"conformer": "1", "shape": "C1-C2-C4-C5 84°; C2-C4-C5-O6 -75°; O6-C7-C8-C9 10°", "relative_energy_ev": 0.000}
{"conformer": "2", "shape": "C1-C2-C4-C5 159°; C2-C4-C5-O6 -86°; O6-C7-C8-C9 11°", "relative_energy_ev": 0.015}
{"conformer": "3", "shape": "C1-C2-C4-C5 -179°; C2-C4-C5-O6 164°; O6-C7-C8-C9 10°", "relative_energy_ev": 0.019}
{"conformer": "4", "shape": "C1-C2-C4-C5 178°; C2-C4-C5-O6 167°; O6-C7-C8-C9 95°", "relative_energy_ev": 0.020}
{"conformer": "5", "shape": "C1-C2-C4-C5 -61°; C2-C4-C5-O6 162°; O6-C7-C8-C9 7°", "relative_energy_ev": 0.037}

### CC(=O)N[C@@H]1O[C@@H]1B(O)O

{"conformer": "1", "shape": "C1-C2-N4-C5 177°; C2-N4-C5-O6 -116°; O6-C7-B8-O9 174°; C7-B8-O9-H17 -180°; C7-B8-O10-H18 9°; hydrogen bond O10-H···O6 2.23 Å", "relative_energy_ev": 0.000}
{"conformer": "2", "shape": "C1-C2-N4-C5 -11°; C2-N4-C5-O6 -89°; O6-C7-B8-O9 -9°; C7-B8-O9-H17 6°; C7-B8-O10-H18 180°", "relative_energy_ev": 0.052}
{"conformer": "3", "shape": "C1-C2-N4-C5 178°; C2-N4-C5-O6 143°; O6-C7-B8-O9 -144°; C7-B8-O9-H17 14°; C7-B8-O10-H18 -4°; hydrogen bond O9-H···O3 2.01 Å", "relative_energy_ev": 0.075}

### CC(=O)N[C@@H]1O[C@H]1B(O)O

{"conformer": "1", "shape": "C1-C2-N4-C5 173°; C2-N4-C5-O6 -113°; O6-C7-B8-O9 -174°; C7-B8-O9-H17 -179°; C7-B8-O10-H18 -4°; hydrogen bond O10-H···O6 2.25 Å", "relative_energy_ev": 0.000}
{"conformer": "2", "shape": "C1-C2-N4-C5 -12°; C2-N4-C5-O6 -93°; O6-C7-B8-O9 5°; C7-B8-O9-H17 -5°; C7-B8-O10-H18 -179°; hydrogen bond O9-H···O6 2.26 Å", "relative_energy_ev": 0.055}
{"conformer": "3", "shape": "C1-C2-N4-C5 176°; C2-N4-C5-O6 -116°; O6-C7-B8-O9 -175°; C7-B8-O9-H17 0°; C7-B8-O10-H18 -4°; hydrogen bond O10-H···O6 2.25 Å", "relative_energy_ev": 0.122}
{"conformer": "4", "shape": "C1-C2-N4-C5 174°; C2-N4-C5-O6 -124°; O6-C7-B8-O9 28°; C7-B8-O9-H17 179°; C7-B8-O10-H18 -177°", "relative_energy_ev": 0.265}

### CC(=O)N[C@@H]1O[C@@H]1C(C)=O

{"conformer": "1", "shape": "C1-C2-N4-C5 175°; C2-N4-C5-O6 -131°; O6-C7-C8-C9 154°; hydrogen bond N4-H···O10 2.11 Å", "relative_energy_ev": 0.000}
{"conformer": "2", "shape": "C1-C2-N4-C5 173°; C2-N4-C5-O6 -127°; O6-C7-C8-C9 152°; hydrogen bond N4-H···O10 2.10 Å", "relative_energy_ev": 0.001}
{"conformer": "3", "shape": "C1-C2-N4-C5 178°; C2-N4-C5-O6 -132°; O6-C7-C8-C9 154°; hydrogen bond N4-H···O10 2.11 Å", "relative_energy_ev": 0.001}
{"conformer": "4", "shape": "C1-C2-N4-C5 178°; C2-N4-C5-O6 -133°; O6-C7-C8-C9 152°; hydrogen bond N4-H···O10 2.11 Å", "relative_energy_ev": 0.003}

### CC(=O)N[C@@H]1O[C@H]1C(C)=O

{"conformer": "1", "shape": "C1-C2-N4-C5 177°; C2-N4-C5-O6 -118°; O6-C7-C8-C9 15°", "relative_energy_ev": 0.000}
{"conformer": "2", "shape": "C1-C2-N4-C5 176°; C2-N4-C5-O6 -118°; O6-C7-C8-C9 15°", "relative_energy_ev": 0.000}
{"conformer": "3", "shape": "C1-C2-N4-C5 -10°; C2-N4-C5-O6 -91°; O6-C7-C8-C9 12°", "relative_energy_ev": 0.071}
{"conformer": "4", "shape": "C1-C2-N4-C5 -179°; C2-N4-C5-O6 121°; O6-C7-C8-C9 -166°", "relative_energy_ev": 0.095}